Calculated reaction energies (isolated molecules, 298.15 K, machine-learned potential, ±3 kJ/mol):

| reaction | type | heat of reaction (kJ/mol) | Gibbs energy of reaction (kJ/mol) |
| --- | --- | --- | --- |
| C=C(C)CC(=O)C=[N+]=[N-] + NO = C=C(C)CC(C=[N+]=[N-])=NO + O | oxime formation | -39.9 | -33.9 |
| C=C(C)CC(=O)C=[N+]=[N-] + Cl = CC(CCl)CC(=O)C=[N+]=[N-] | addition of hydrogen chloride to the C=C bond | -51.1 | -7.2 |
| C=C(C)CC(=O)C=[N+]=[N-] + CO = C=C(C)CC(O)(C=[N+]=[N-])OC | addition of methanol to the carbonyl group | -8.2 | 45.2 |
| C=C(C)CC(=O)C=[N+]=[N-] + C = C=C(C)C + CC(=O)C=[N+]=[N-] | exchange of groups with methane | 9.5 | -0.3 |
| C=C(C)CC(=O)C=[N+]=[N-] + ClCl = C=C(CCl)CC(=O)C=[N+]=[N-] + Cl | chlorination of a saturated carbon | -112.7 | -111.7 |
| C=C(C)CC(=O)C=[N+]=[N-] + CN = C=C(C)CC(C=[N+]=[N-])=NC + O | imine formation with methylamine | 1.0 | 6.2 |
| C=C(C)CC(=O)C=[N+]=[N-] + BrBr = CC(Br)(CBr)CC(=O)C=[N+]=[N-] | addition of bromine to the C=C bond | -121.2 | -71.8 |
| C=C(C)CC(=O)C=[N+]=[N-] + ClCl = C=C(C)C(Cl)C(=O)C=[N+]=[N-] + Cl | chlorination of a saturated carbon | -106.8 | -104.3 |
| CC(C)(C)CC=CCl + O = CC(C)(C)CC(O)CCl | addition of water to the C=C bond | -42.6 | 5.1 |
| CC(C)(C)CC=CCl + C=CC=C = CC(C)(C)CC1CC=CCC1Cl | Diels-Alder reaction with 1,3-butadiene | -163.2 | -98.9 |
| CC(C)(C)CC=CCl + Br = CC(C)(C)CCC(Cl)Br | addition of hydrogen bromide to the C=C bond | -55.4 | -10.5 |
| CC(C)(C)CC=CCl + BrBr = CC(C)(C)CC(Br)C(Cl)Br | addition of bromine to the C=C bond | -96.3 | -46.7 |
| CC(C)(C)CC=CCl + ClCl = CC(C)(CCl)CC=CCl + Cl | chlorination of a saturated carbon | -122.9 | -119.7 |
| CC(C)(C)CC=CCl + Cl = CC(C)(C)CCC(Cl)Cl | addition of hydrogen chloride to the C=C bond | -49.1 | -4.3 |
| CC(C)(C)CC=CCl + Cl = CC(C)(C)CC(Cl)CCl | addition of hydrogen chloride to the C=C bond | -56.4 | -10.6 |
| CC(C)(C)CC=CCl + C = CC(C)(C)C + CC=CCl | exchange of groups with methane | 9.4 | 4.8 |
| CC#CNC(C)=O + ClCl = CC(=O)NC#CCCl + Cl | chlorination of a saturated carbon | -103.4 | -99.7 |
| CC#CNC(C)=O + [H][H] = CC=CNC(C)=O | hydrogenation of the C#C bond to C=C | -192.9 | -153.3 |
| CC#CNC(C)=O + C = CC + CC#CNC=O | exchange of groups with methane | 40.3 | 37.8 |
| CC#CNC(C)=O + O = CC#CN + CC(=O)O | hydrolysis of the C(=O)-N bond | 9.3 | 3.1 |
| CC#CNC(C)=O + ClCl = CC#CNC(=O)CCl + Cl | chlorination of a saturated carbon | -101.9 | -99.6 |
| [SiH3]C1COCO1 + ClCl = [SiH3]C1COC(Cl)O1 + Cl | chlorination of a saturated carbon | -151.6 | -148.5 |
| [SiH3]C1COCO1 + ClCl = [SiH3]C1(Cl)COCO1 + Cl | chlorination of a saturated carbon | -140.7 | -137.4 |
| CCCC(C)Cl = CC=CCC + Cl | loss of hydrogen chloride | 66.4 | 20.8 |
| CCCC(C)Cl + ClCl = CCCC(C)(Cl)Cl + Cl | chlorination of a saturated carbon | -119.7 | -115.9 |
| CCCC(C)Cl + C = CC + CCC(C)Cl | exchange of groups with methane | 10.9 | 8.2 |
| CCCC(C)Cl + O = CCCC(C)O + Cl | exchange of chlorine for hydroxyl | 24.4 | 26.2 |
| CCCC(C)Cl = C=CCCC + Cl | loss of hydrogen chloride | 75.9 | 30.8 |
| CCCC(C)Cl + ClCl = CCC(Cl)C(C)Cl + Cl | chlorination of a saturated carbon | -127.0 | -122.9 |
| NCCNC(=O)C(N)O + ClCl = NCCNC(=O)C(N)(O)Cl + Cl | chlorination of a saturated carbon | -136.1 | -132.6 |
| NCCNC(=O)C(N)O + C = CC(N)O + NCCNC=O | exchange of groups with methane | 43.7 | 33.2 |
| NCCNC(=O)C(N)O = NCCNC(=O)C(N)=O + [H][H] | loss of hydrogen from the alcohol | 7.0 | -30.2 |
| NCCNC(=O)C(N)O + C = CC(=O)NCCN + NCO | exchange of groups with methane | 38.0 | 24.2 |
| NCCNC(=O)C(N)O + ClCl = NC(Cl)CNC(=O)C(N)O + Cl | chlorination of a saturated carbon | -145.1 | -142.5 |
| NCCNC(=O)C(N)O + O = NC(O)C(=O)O + NCCN | hydrolysis of the C(=O)-N bond | 47.0 | 42.4 |
| C=CCC(O)(C#N)SC + O = CSC(O)(C#N)CC(C)O | addition of water to the C=C bond | -64.8 | -14.4 |
| C=CCC(O)(C#N)SC + BrBr = CSC(O)(C#N)CC(Br)CBr | addition of bromine to the C=C bond | -117.4 | -66.9 |
| C=CCC(O)(C#N)SC + Br = CSC(O)(C#N)CCCBr | addition of hydrogen bromide to the C=C bond | -74.4 | -28.2 |
| C=CCC(O)(C#N)SC + ClCl = C=CCC(O)(C#N)SCCl + Cl | chlorination of a saturated carbon | -115.2 | -109.7 |
| C=CCC(O)(C#N)SC + Br = CSC(O)(C#N)CC(C)Br | addition of hydrogen bromide to the C=C bond | -80.6 | -31.7 |
| C=CCC(O)(C#N)SC + C = C=CCC(O)SC + CC#N | exchange of groups with methane | -9.7 | -14.9 |
| C=CCC(O)(C#N)SC + [H][H] = CCCC(O)(C#N)SC | hydrogenation of the C=C bond | -129.4 | -93.2 |
| C=CCC(O)(C#N)SC + C = C#N + C=CCC(C)(O)SC | exchange of groups with methane | 6.6 | 7.5 |
| C=Cc1ccncc1F + BrBr = Fc1cnccc1C(Br)CBr | addition of bromine to the C=C bond | -104.7 | -55.7 |
| C=Cc1ccncc1F + Cl = CC(Cl)c1ccncc1F | addition of hydrogen chloride to the C=C bond | -56.4 | -10.8 |
| C=Cc1ccncc1F + Br = Fc1cnccc1CCBr | addition of hydrogen bromide to the C=C bond | -65.4 | -19.4 |
| C=Cc1ccncc1F + O[N+](=O)[O-] = C=Cc1ccnc([N+](=O)[O-])c1F + O | nitration of the aromatic ring with nitric acid | -95.9 | -90.7 |
| C=Cc1ccncc1F + ClCl = C=Cc1ccnc(Cl)c1F + Cl | chlorination of the aromatic ring | -120.0 | -117.6 |
| C=Cc1ccncc1F + C=CC=C = Fc1cnccc1C1CC=CCC1 | Diels-Alder reaction with 1,3-butadiene | -159.9 | -95.6 |
| C=Cc1ccncc1F + Cl = Fc1cnccc1CCCl | addition of hydrogen chloride to the C=C bond | -56.4 | -11.1 |
| C=Cc1ccncc1F + ClCl = C=Cc1cc(Cl)ncc1F + Cl | chlorination of the aromatic ring | -124.8 | -122.8 |
| O=CC=Cc1cccs1 + BrBr = O=CC(Br)C(Br)c1cccs1 | addition of bromine to the C=C bond | -74.7 | -27.1 |
| O=CC=Cc1cccs1 + O = O=CCC(O)c1cccs1 | addition of water to the C=C bond | -16.5 | 31.7 |
| O=CC=Cc1cccs1 + [H][H] = OCC=Cc1cccs1 | hydrogenation of the C=O bond | -54.9 | -19.8 |
| O=CC=Cc1cccs1 + ClCl = O=CC=Cc1ccc(Cl)s1 + Cl | chlorination of the aromatic ring | -105.2 | -103.4 |
| O=CC=Cc1cccs1 + Br = O=CC(Br)Cc1cccs1 | addition of hydrogen bromide to the C=C bond | -35.3 | 10.0 |
| O=CC=Cc1cccs1 + O[N+](=O)[O-] = O=CC=Cc1ccc([N+](=O)[O-])s1 + O | nitration of the aromatic ring with nitric acid | -104.7 | -99.0 |
| O=CC=Cc1cccs1 + Br = O=CCC(Br)c1cccs1 | addition of hydrogen bromide to the C=C bond | -34.3 | 10.1 |
| O=CC=Cc1cccs1 + C = C=Cc1cccs1 + CC=O | exchange of groups with methane | 32.4 | 23.1 |
| CC(=O)OCC=CC#N + O = CC(=O)OCC(O)CC#N | addition of water to the C=C bond | -52.4 | -2.0 |
| CC(=O)OCC=CC#N + O = CC(=O)OCCC(O)C#N | addition of water to the C=C bond | -32.6 | 17.4 |
| CC(=O)OCC=CC#N + Br = CC(=O)OCCC(Br)C#N | addition of hydrogen bromide to the C=C bond | -51.8 | -1.6 |
| CC(=O)OCC=CC#N + Cl = CC(=O)OCCC(Cl)C#N | addition of hydrogen chloride to the C=C bond | -41.1 | 8.5 |
| CC(=O)OCC=CC#N + [H][H] = CC(=O)OCCCC#N | hydrogenation of the C=C bond | -125.9 | -88.4 |
| CC(=O)OCC=CC#N + ClCl = CC(=O)OC(Cl)C=CC#N + Cl | chlorination of a saturated carbon | -116.1 | -112.6 |
| CC(=O)OCC=CC#N + ClCl = N#CC=CCOC(=O)CCl + Cl | chlorination of a saturated carbon | -93.2 | -89.3 |
| CC(=O)OCC=CC#N + Cl = CC(=O)OCC(Cl)CC#N | addition of hydrogen chloride to the C=C bond | -60.6 | -10.9 |
| C=CC1CCCC(N)N1 + Br = CC(Br)C1CCCC(N)N1 | addition of hydrogen bromide to the C=C bond | -82.2 | -35.7 |
| C=CC1CCCC(N)N1 + ClCl = C=CC1(Cl)CCCC(N)N1 + Cl | chlorination of a saturated carbon | -153.4 | -149.2 |
| C=CC1CCCC(N)N1 + Br = NC1CCCC(CCBr)N1 | addition of hydrogen bromide to the C=C bond | -73.7 | -27.2 |
| C=CC1CCCC(N)N1 + C=CC=C = NC1CCCC(C2CC=CCC2)N1 | Diels-Alder reaction with 1,3-butadiene | -162.8 | -99.9 |
| C=CC1CCCC(N)N1 + ClCl = C=CC1CC(Cl)CC(N)N1 + Cl | chlorination of a saturated carbon | -127.7 | -125.4 |
| C=CC1CCCC(N)N1 + [H][H] = CCC1CCCC(N)N1 | hydrogenation of the C=C bond | -127.1 | -90.3 |
| C=CC1CCCC(N)N1 + Cl = NC1CCCC(CCCl)N1 | addition of hydrogen chloride to the C=C bond | -62.7 | -17.2 |
| C=CC1CCCC(N)N1 + BrBr = NC1CCCC(C(Br)CBr)N1 | addition of bromine to the C=C bond | -128.2 | -78.8 |